Reaction thermochemistry (computed, isolated molecules, 298.15 K, ±0.4 to 0.7 kcal/mol)

reaction	reaction enthalpy (kcal/mol)	ΔG (kcal/mol)	log10 K
C=Cc1ncccc1N + chlorine (ClCl) ⇌ C=Cc1ncc(Cl)cc1N + hydrogen chloride (Cl)	-28.9	-28.5	20.9
C=Cc1ncccc1N + 1,3-butadiene (C=CC=C) ⇌ Nc1cccnc1C1CC=CCC1	-38.1	-23.3	17.1
Fc1ncsc1Cl + chlorine (ClCl) ⇌ Fc1nc(Cl)sc1Cl + hydrogen chloride (Cl)	-25.9	-25.5	18.7
Fc1ncsc1Cl + nitric acid (O[N+](=O)[O-]) ⇌ O=[N+]([O-])c1nc(F)c(Cl)s1 + water (O)	-22.2	-21.0	15.4
ON=CF + hydrogen ([H][H]) ⇌ ONCF	-18.8	-10.3	7.5
CC1CC1C1CO1 + chlorine (ClCl) ⇌ CC1CC1C1(Cl)CO1 + hydrogen chloride (Cl)	-32.3	-31.8	23.3
CC1CC1C1CO1 + hydrogen ([H][H]) ⇌ CCC(C)C1CO1	-35.5	-27.7	20.3
C#CC1C=CC=CC=C1 + bromine (BrBr) ⇌ C#CC1C=CC(Br)C(Br)C=C1	-13.9	-3.0	2.2
C#CC1C=CC=CC=C1 + water (O) ⇌ C#CC1C=CC=CC(O)C1	-2.5	8.4	-6.2
CCOCCl + water (O) ⇌ CCOCO + hydrogen chloride (Cl)	1.6	2.1	-1.6
CCOCCl + chlorine (ClCl) ⇌ ClCCOCCl + hydrogen chloride (Cl)	-26.8	-26.1	19.1
CC(=O)C1CCCSC1 + methane (C) ⇌ CC1CCCSC1 + acetaldehyde (CC=O)	8.2	6.4	-4.7
CC(=O)C1CCCSC1 + hydrogen cyanide (C#N) ⇌ CC(O)(C#N)C1CCCSC1	-9.9	1.9	-1.4
N#CCc1cnn[nH]1 + chlorine (ClCl) ⇌ N#CCc1[nH]nnc1Cl + hydrogen chloride (Cl)	-26.6	-26.1	19.1
N#CCc1cnn[nH]1 + methane (C) ⇌ hydrogen cyanide (C#N) + CCc1cnn[nH]1	6.0	5.5	-4.0